Calculated isomers (isolated molecules, 298.15 K)

C4H3NO3S (±1.7 kJ/mol):

isomer,enthalpy above the lowest of these (kJ/mol)
O=C(O)c1nc(O)cs1,0.0
O=[N+]([O-])c1ccc(O)s1,356.6

C14H19NO (±1.1 kJ/mol):

isomer,enthalpy above the lowest of these (kJ/mol)
CC(=O)Nc1cccc(/C=C/C(C)(C)C)c1,0.0
CC(=O)Nc1cccc(/C=C\C(C)(C)C)c1,22.8

C12H17P (±2 kJ/mol):

isomer,enthalpy above the lowest of these (kJ/mol)
C/C(=C\c1ccc(C)cc1)P(C)C,0.0
C/C(=C/P(C)C)Cc1ccccc1,4.1
Cc1ccc([C@H]2C[C@@H]2P(C)C)cc1,31.2
CP(C)[C@H]1CC[C@@H]1c1ccccc1,32.9
CP(C)[C@H]1C[C@@H]1Cc1ccccc1,36.8

C4H4BF3O3 (±2 kJ/mol):

isomer,enthalpy above the lowest of these (kJ/mol)
O=C=C(CC(F)(F)F)B(O)O,0.0
O=C=C(CB(O)O)C(F)(F)F,50.1
OB(O)C=C=COC(F)(F)F,139.2
OB(O)CC#COC(F)(F)F,185.5

C20H27NO2S (±1.4 kJ/mol):

isomer,enthalpy above the lowest of these (kJ/mol)
O=C(c1ccccc1)[C@H]1CC[C@H]2CCC[C@@H]3NCOC[C@]23CSC1,0.0
O=C(c1ccccc1)[C@H]1CC[C@H]2CCC[C@H]3NCOC[C@]23CSC1,24.5
O=C(c1ccccc1)[C@H]1CC[C@H]2CCC[C@@H]3NCOC[C@@]23CSC1,26.8
O=C(c1ccccc1)[C@H]1CC[C@@H]2CCC[C@H]3NCOC[C@]23CSC1,40.4

C6H10O3 (±1.7 kJ/mol):

isomer,enthalpy above the lowest of these (kJ/mol)
CC(C)[C@H]1O[C@@H]1C(=O)O,0.0
CC[C@H]1O[C@@H]1OC(C)=O,21.8
CC(=O)CC1COOC1,231.2
C1CC([C@H]2OCOO2)C1,323.3
C1CC([C@H]2COOO2)C1,530.4

C4H10N2O2S (±0.8 kJ/mol):

isomer,enthalpy above the lowest of these (kJ/mol)
CN[C@H]1C[C@@H]1S(N)(=O)=O,0.0
CN[C@H]1C[C@H]1S(N)(=O)=O,4.8

C11H21NOS (±1 kJ/mol):

isomer,enthalpy above the lowest of these (kJ/mol)
CC(=O)[C@H]1N[C@@H](C(C)(C)C)C[C@@H](C)S1,0.0
CC(=O)[C@H]1N[C@@H](C(C)(C)C)C[C@H](C)S1,5.0
CC(=O)[C@H]1N[C@H](C(C)(C)C)C[C@H](C)S1,10.8